Computed reaction enthalpies from bond strengths (gas phase, 298.15 K, bond dissociation enthalpies in kJ/mol, ±3 kJ/mol):

CC(=O)Oc1cc(N)cc(OC(C)=O)n1 + ammonia (N) → methylamine (CN) + CC(=O)Oc1cc(N)cc(OC=O)n1; broken C-C in CC(=O)Oc1cc(N)cc(OC(C)=O)n1 385.0, N-H in ammonia (N) 448.6; formed C-N in methylamine (CN) 352.4, C-H in CC(=O)Oc1cc(N)cc(OC=O)n1 409.4; ΔH 833.6 - 761.8 = 71.8 kJ/mol